Electron affinities of radicals, computed (gas phase, 298.15 K, ±2 kJ/mol)

radical: anion | electron affinity (kJ/mol)
COC([O])(C[N+](=O)[O-])c1ccc(F)cc1: COC([O-])(C[N+](=O)[O-])c1ccc(F)cc1 | 341
[CH2]S(=O)(=O)C1CCN(C2CC2)C(=O)C1: [CH2-]S(=O)(=O)C1CCN(C2CC2)C(=O)C1 | 245
CS(=O)(=O)[C]1CCN(C2CC2)C(=O)C1: CS(=O)(=O)[C-]1CCN(C2CC2)C(=O)C1 | 208
CS(=O)(=O)C1[CH]C(=O)N(C2CC2)CC1: CS(=O)(=O)C1[CH-]C(=O)N(C2CC2)CC1 | 220